## Electron affinities of radicals, calculated (gas phase, 298.15 K, ±0.5 kcal/mol)

radical: anion, electron affinity (kcal/mol)
[CH2]C(=O)NCN(C)N=O: [CH2-]C(=O)NCN(C)N=O, 44.8
CC(=O)[CH]N(C)N=O: CC(=O)[CH-]N(C)N=O, 50.4
[CH2]C(=O)CN(C)N=O: [CH2-]C(=O)CN(C)N=O, 56.5
CC(=O)[N]CN(C)N=O: CC(=O)[N-]CN(C)N=O, 77.2